Conformers of CNc1c(N)ncc(NN)c1/C=N/[C@@]12CCC[C@@H](O)C[C@H]1CCS2 (calculated, gas phase, atoms numbered as in the SMILES, hydrogens last, ±0.4 kJ/mol):

conformer: shape | relative energy (kJ/mol)
1: C1-N2-C3-C4 143°; C3-C4-N5-H29 -176°; C7-C8-N9-N10 37°; C8-N9-N10-H33 26°; C8-C11-C12-N13 -15°; hydrogen bond N9-H···N13 1.82 Å | 0.0
2: C1-N2-C3-C4 -69°; C3-C4-N5-H29 -31°; C7-C8-N9-N10 106°; C8-N9-N10-H33 -24°; C8-C11-C12-N13 175°; hydrogen bond N2-H···N13 1.96 Å | 1.1
3: C1-N2-C3-C4 -140°; C3-C4-N5-H29 -65°; C7-C8-N9-N10 25°; C8-N9-N10-H33 36°; C8-C11-C12-N13 16°; hydrogen bond N9-H···N13 1.84 Å | 7.5
4: C1-N2-C3-C4 76°; C3-C4-N5-H29 29°; C7-C8-N9-N10 111°; C8-N9-N10-H33 -87°; C8-C11-C12-N13 145°; hydrogen bond N2-H···N13 2.16 Å; hydrogen bond O19-H···N13 2.02 Å | 10.9
5: C1-N2-C3-C4 -71°; C3-C4-N5-H29 -161°; C7-C8-N9-N10 -7°; C8-N9-N10-H33 153°; C8-C11-C12-N13 -156°; hydrogen bond N2-H···N13 1.95 Å | 24.7